## Conformers (calculated, isolated molecules, atoms numbered as in the SMILES, hydrogens last, ±0.1 kcal/mol)

### CSc1onnc1C(C)(C)CC(=O)O

| conformer | shape | ΔE (kcal/mol) |
| --- | --- | --- |
| 1 | C1-S2-C3-O4 66°; N6-C7-C8-C9 57°; C7-C8-C11-C12 -62°; C8-C11-C12-O13 7°; C11-C12-O14-H26 -178° | 0.00 |
| 2 | C1-S2-C3-O4 -9°; N6-C7-C8-C9 93°; C7-C8-C11-C12 -60°; C8-C11-C12-O13 -2°; C11-C12-O14-H26 -179° | 0.37 |
| 3 | C1-S2-C3-O4 -1°; N6-C7-C8-C9 58°; C7-C8-C11-C12 -71°; C8-C11-C12-O13 -103°; C11-C12-O14-H26 -179° | 0.79 |
| 4 | C1-S2-C3-O4 41°; N6-C7-C8-C9 123°; C7-C8-C11-C12 59°; C8-C11-C12-O13 87°; C11-C12-O14-H26 178° | 0.81 |
| 5 | C1-S2-C3-O4 13°; N6-C7-C8-C9 129°; C7-C8-C11-C12 64°; C8-C11-C12-O13 96°; C11-C12-O14-H26 177° | 0.86 |

### O=C(COc1ccccc1)c1cccs1

| conformer | shape | ΔE (kcal/mol) |
| --- | --- | --- |
| 1 | O1-C2-C3-O4 147°; C2-C3-O4-C5 -68°; C3-O4-C5-C6 179°; O1-C2-C11-C12 175° | 0.00 |
| 2 | O1-C2-C3-O4 150°; C2-C3-O4-C5 -70°; C3-O4-C5-C6 179°; O1-C2-C11-C12 -1° | 0.48 |
| 3 | O1-C2-C3-O4 138°; C2-C3-O4-C5 178°; C3-O4-C5-C6 -179°; O1-C2-C11-C12 175° | 1.44 |
| 4 | O1-C2-C3-O4 2°; C2-C3-O4-C5 76°; C3-O4-C5-C6 -2°; O1-C2-C11-C12 179° | 1.85 |
| 5 | O1-C2-C3-O4 -7°; C2-C3-O4-C5 -74°; C3-O4-C5-C6 -180°; O1-C2-C11-C12 179° | 1.86 |

### CNCOB(O)c1c(CN)cc(O[C@@H](C)S)c(O)c1[Si](C)(C)C

| conformer | shape | ΔE (kcal/mol) |
| --- | --- | --- |
| 1 | C1-N2-C3-O4 -61°; N2-C3-O4-B5 -88°; C3-O4-B5-O6 1°; O4-B5-O6-H30 -177°; O4-B5-C7-C8 70° | 0.00 |
| 2 | C1-N2-C3-O4 172°; N2-C3-O4-B5 45°; C3-O4-B5-O6 1°; O4-B5-O6-H30 -17°; O4-B5-C7-C8 65°; hydrogen bond O6-H···N2 1.92 Å | 3.31 |
| 3 | C1-N2-C3-O4 -82°; N2-C3-O4-B5 124°; C3-O4-B5-O6 176°; O4-B5-O6-H30 -1°; O4-B5-C7-C8 -96° | 5.12 |

### C=C[C@@H](S/C=C/CO)C(=C)C

| conformer | shape | ΔE (kcal/mol) |
| --- | --- | --- |
| 1 | C1-C2-C3-S4 0°; C2-C3-S4-C5 71°; C3-S4-C5-C6 176°; C5-C6-C7-O8 119°; C6-C7-O8-H20 -53° | 0.00 |
| 2 | C1-C2-C3-S4 118°; C2-C3-S4-C5 179°; C3-S4-C5-C6 -174°; C5-C6-C7-O8 116°; C6-C7-O8-H20 -51° | 0.19 |
| 3 | C1-C2-C3-S4 118°; C2-C3-S4-C5 72°; C3-S4-C5-C6 -154°; C5-C6-C7-O8 115°; C6-C7-O8-H20 -53° | 0.20 |
| 4 | C1-C2-C3-S4 115°; C2-C3-S4-C5 -69°; C3-S4-C5-C6 -148°; C5-C6-C7-O8 116°; C6-C7-O8-H20 -55° | 0.25 |
| 5 | C1-C2-C3-S4 -142°; C2-C3-S4-C5 -173°; C3-S4-C5-C6 -173°; C5-C6-C7-O8 116°; C6-C7-O8-H20 -53° | 0.41 |